**Calculated tautomeric equilibria (gas phase, 298.15 K, ±0.4 to 0.8 kcal/mol)**

tautomer A,tautomer B,ΔH (A to B) (kcal/mol),ΔG (A to B) (kcal/mol)
C=CCOC(=O)Cc1ccncc1,C=CCOC(=O)C=C1C=CNC=C1,11.1,11.6
C=CCOC(=O)Cc1ccncc1,C=CCOC(O)=Cc1ccncc1,20.3,20.6
C#CC1CCN(C(=O)O)C(=O)C1,C#CC1C=C(O)N(C(=O)O)CC1,18.8,18.7
CNC1(NN)CC(S(=O)(=O)C[N+](=O)[O-])CC1(O)NN,CNC1(NN)CC(S(=O)(=O)C=[N+]([O-])O)CC1(O)NN,17.4,17.0
CCC(=O)C[N+](=O)[O-],CC=C(O)C=[N+]([O-])O,12.8,13.4
CCC(=O)C[N+](=O)[O-],CCC(=O)C=[N+]([O-])O,3.6,4.9
CCC(=O)C[N+](=O)[O-],CCC(O)=C[N+](=O)[O-],-0.3,0.9
CCC(=O)C[N+](=O)[O-],CC=C(O)C[N+](=O)[O-],7.0,7.5
COC(=O)C1NC1c1ccc(F)cc1,COC(O)=C1NC1c1ccc(F)cc1,41.2,40.7
CSCOC(=O)C(N)C=O,CSCOC(=O)C(N)=CO,-2.4,-2.0
CSCOC(=O)C(N)C=O,CSCOC(O)C(=N)C=O,18.1,18.7
CSCOC(=O)C(N)C=O,CSCOC(O)=C(N)C=O,12.2,12.6
CSCOC(=O)C(N)C=O,CSCOC(=O)C(=N)CO,3.2,3.5